# Reaction thermochemistry (calculated, isolated molecules, 298.15 K, from a machine-learned potential, ±0.03 eV)

reaction: type, ΔH (eV)
CS(=O)(=O)c1cc(C2CC2)cc([N+](=O)[O-])c1 + O[N+](=O)[O-] ⇌ CS(=O)(=O)c1cc([N+](=O)[O-])cc(C2CC2)c1[N+](=O)[O-] + O: nitration of the aromatic ring with nitric acid, -0.890
Clc1csnn1 + O[N+](=O)[O-] ⇌ O=[N+]([O-])c1snnc1Cl + O: nitration of the aromatic ring with nitric acid, -0.711
O=S(=O)(Nc1ccnnc1)c1cc2c(c3ccccc13)CCS2 + ClCl ⇌ O=S(=O)(Nc1ccnnc1)c1cc2c(c3ccccc13)CC(Cl)S2 + Cl: chlorination of a saturated carbon, -1.236
CC(CBr)CC(F)(F)F + Cl ⇌ CC(CCl)CC(F)(F)F + Br: exchange of bromine for chlorine, 0.095